Enthalpies of homolysis, calculated (isolated molecules, 298.15 K, some bonds left out, ±0.4 kcal/mol)

**CC(C)(C)CC=O**

| bond | radicals formed | enthalpy of homolysis (kcal/mol) |
| --- | --- | --- |
| C-C | C[C](C)C (tert-butyl radical) + [CH2]C=O | 79.3 |
| C-C | [CH2]C(C)(C)C + [CH]=O (formyl radical) | 83.3 |
| C-C | [CH3] (methyl radical) + C[C](C)CC=O | 86.2 |
| C-H | CC(C)(C)C[C]=O + [H] (hydrogen atom) | 88.1 |
| C-H | CC(C)(C)[CH]C=O + [H] (hydrogen atom) | 91.3 |
| C-H | [CH2]C(C)(C)CC=O + [H] (hydrogen atom) | 102.1 |

**CC(C)=O (acetone)**

| bond | radicals formed | enthalpy of homolysis (kcal/mol) |
| --- | --- | --- |
| C-C | [CH3] (methyl radical) + C[C]=O (acetyl radical) | 84.2 |
| C-H | [CH2]C(C)=O + [H] (hydrogen atom) | 96.4 |

**CC(C)CC(=O)CCO**

| bond | radicals formed | enthalpy of homolysis (kcal/mol) |
| --- | --- | --- |
| C-C | C[CH]C (isopropyl radical) + [CH2]C(=O)CCO | 82.5 |
| C-C | [CH2]C(=O)CC(C)C + [CH2]O | 83.4 |
| C-C | [CH2]C(C)C + O=[C]CCO | 85.3 |
| C-C | CC(C)C[C]=O + [CH2]CO | 86.1 |
| C-C | [CH3] (methyl radical) + C[CH]CC(=O)CCO | 88.3 |
| C-H | CC(C)[CH]C(=O)CCO + [H] (hydrogen atom) | 91.9 |
| C-H | CC(C)CC(=O)[CH]CO + [H] (hydrogen atom) | 94.0 |
| C-H | CC(C)CC(=O)C[CH]O + [H] (hydrogen atom) | 94.4 |
| C-O | [CH2]CC(=O)CC(C)C + [OH] (hydroxyl radical) | 96.8 |
| C-H | C[C](C)CC(=O)CCO + [H] (hydrogen atom) | 97.0 |
| C-H | [CH2]C(C)CC(=O)CCO + [H] (hydrogen atom) | 101.7 |

**CC(C)CC(=O)CF**

| bond | radicals formed | enthalpy of homolysis (kcal/mol) |
| --- | --- | --- |
| C-C | C[CH]C (isopropyl radical) + [CH2]C(=O)CF | 81.8 |
| C-C | CC(C)C[C]=O + [CH2]F | 83.1 |
| C-C | [CH2]C(C)C + O=[C]CF | 85.9 |
| C-C | [CH3] (methyl radical) + C[CH]CC(=O)CF | 88.5 |
| C-H | CC(C)CC(=O)[CH]F + [H] (hydrogen atom) | 91.0 |
| C-H | CC(C)[CH]C(=O)CF + [H] (hydrogen atom) | 91.3 |
| C-H | C[C](C)CC(=O)CF + [H] (hydrogen atom) | 96.9 |
| C-H | [CH2]C(C)CC(=O)CF + [H] (hydrogen atom) | 101.9 |
| C-F | [CH2]C(=O)CC(C)C + [F] (fluorine atom) | 104.5 |